# Reaction energies (calculated, isolated molecules, 298.15 K, ±0.03 eV)

reaction	reaction enthalpy (eV)
CCc1cc(C(N)=O)[nH]n1 + O[N+](=O)[O-] (nitric acid) ⇌ CCc1n[nH]c(C(N)=O)c1[N+](=O)[O-] + O (water)	-1.293